**Conformers, computed (isolated molecules, atoms numbered as in the SMILES, hydrogens last, ±0.004 eV)**

C=CO[C@H](/C=C/[Si](C)(C)C)c1ccc(N)cc1:

conformer,shape,relative energy (eV)
1,C1-C2-O3-C4 -4°; C2-O3-C4-C5 -162°; O3-C4-C5-C6 -133°; C5-C6-Si7-C8 2°; O3-C4-C11-C12 -147°,0.000
2,C1-C2-O3-C4 -3°; C2-O3-C4-C5 -162°; O3-C4-C5-C6 -133°; C5-C6-Si7-C8 -1°; O3-C4-C11-C12 -146°,0.003
3,C1-C2-O3-C4 -4°; C2-O3-C4-C5 -165°; O3-C4-C5-C6 127°; C5-C6-Si7-C8 -121°; O3-C4-C11-C12 30°,0.013
4,C1-C2-O3-C4 1°; C2-O3-C4-C5 -75°; O3-C4-C5-C6 135°; C5-C6-Si7-C8 1°; O3-C4-C11-C12 39°,0.031
5,C1-C2-O3-C4 1°; C2-O3-C4-C5 -75°; O3-C4-C5-C6 135°; C5-C6-Si7-C8 -120°; O3-C4-C11-C12 -154°,0.033

C=CO[C@H](/C=C\[Si](C)(C)C)c1ccc(N)cc1:

conformer,shape,relative energy (eV)
1,C1-C2-O3-C4 -4°; C2-O3-C4-C5 -163°; O3-C4-C5-C6 112°; C5-C6-Si7-C8 -57°; O3-C4-C11-C12 31°,0.000
2,C1-C2-O3-C4 -179°; C2-O3-C4-C5 -174°; O3-C4-C5-C6 -4°; C5-C6-Si7-C8 66°; O3-C4-C11-C12 -127°,0.028
3,C1-C2-O3-C4 3°; C2-O3-C4-C5 -73°; O3-C4-C5-C6 168°; C5-C6-Si7-C8 -32°; O3-C4-C11-C12 -85°,0.028
4,C1-C2-O3-C4 -4°; C2-O3-C4-C5 -163°; O3-C4-C5-C6 11°; C5-C6-Si7-C8 168°; O3-C4-C11-C12 39°,0.049
5,C1-C2-O3-C4 3°; C2-O3-C4-C5 -75°; O3-C4-C5-C6 150°; C5-C6-Si7-C8 -117°; O3-C4-C11-C12 -75°,0.057

C=CO[C@H](/C=C\[Si](C)(C)C)c1ccc(OC)cc1:

conformer,shape,relative energy (eV)
1,C1-C2-O3-C4 -2°; C2-O3-C4-C5 -165°; O3-C4-C5-C6 -1°; C5-C6-Si7-C8 -180°; O3-C4-C11-C12 -140°,0.000
2,C1-C2-O3-C4 -2°; C2-O3-C4-C5 -165°; O3-C4-C5-C6 132°; C5-C6-Si7-C8 -24°; O3-C4-C11-C12 -145°,0.010
3,C1-C2-O3-C4 -174°; C2-O3-C4-C5 -172°; O3-C4-C5-C6 -4°; C5-C6-Si7-C8 -179°; O3-C4-C11-C12 -122°,0.016
4,C1-C2-O3-C4 179°; C2-O3-C4-C5 -174°; O3-C4-C5-C6 -4°; C5-C6-Si7-C8 -178°; O3-C4-C11-C12 -131°,0.020
5,C1-C2-O3-C4 2°; C2-O3-C4-C5 -73°; O3-C4-C5-C6 148°; C5-C6-Si7-C8 54°; O3-C4-C11-C12 -57°,0.023